Reaction thermochemistry, computed (isolated molecules, 298.15 K, ±3 kJ/mol):

reaction: type | heat of reaction (kJ/mol)
Fc1cnc(F)cn1 + ClCl = Fc1cnc(F)c(Cl)n1 + Cl: chlorination of the aromatic ring | -113.6
Fc1cnc(F)cn1 + O[N+](=O)[O-] = O=[N+]([O-])c1nc(F)cnc1F + O: nitration of the aromatic ring with nitric acid | -80.7